Geometry (calculated, isolated molecules, Å, at the energy minimum)

29
C11H12O5S
H -1.11 -0.75 0.49
H 2.67 -1.63 2.26
C -0.23 -0.39 1.00
C -1.08 1.97 0.93
O -1.04 3.10 1.37
H 0.59 -3.99 -1.18
O -1.14 2.25 -2.04
C -0.06 0.95 1.31
C -0.53 1.98 -3.31
C 1.92 -0.89 2.01
O -0.80 -3.35 1.18
H -2.74 0.72 0.33
H 0.01 -2.30 -1.29
H -2.82 2.43 -0.17
H 1.18 2.42 2.24
H 2.95 0.78 2.87
S 0.56 -3.00 0.90
O -1.51 0.05 -1.82
H -0.23 2.94 -3.70
O 1.64 -3.74 1.47
C 2.07 0.45 2.34
C -1.59 1.18 -1.39
C 1.09 1.37 2.00
C -2.17 1.57 -0.05
C 0.75 -2.97 -0.85
H 0.33 1.33 -3.18
H 1.77 -2.65 -1.09
H -1.25 1.50 -3.97
C 0.77 -1.30 1.34

Structure: COC(=O)CC(=O)c1cccc(S(C)(=O)=O)c1

24
C10H10O3S
H 1.42 4.04 0.61
H 3.29 0.30 0.08
C -0.43 -0.48 -1.25
C 2.31 0.25 -0.40
S -3.10 -3.09 1.36
H -2.15 -0.36 -2.53
O 1.96 -1.34 1.33
O 1.61 2.35 -1.36
C -2.54 -1.56 -0.81
H 0.44 3.40 1.96
C 0.71 3.28 0.92
H -3.56 -1.78 -1.10
C 1.71 1.64 -0.40
C 0.08 -1.01 -0.07
C -0.72 -1.82 0.75
H -2.21 -3.39 2.30
H 0.18 0.14 -1.89
H -0.17 3.33 0.29
O 1.31 1.98 0.83
C -1.74 -0.76 -1.61
H 2.44 -0.06 -1.43
C 1.48 -0.75 0.38
C -2.03 -2.09 0.38
H -0.29 -2.21 1.65

Structure: COC(=O)CC(=O)c1cccc(S)c1

35
C14H18O3
H -1.67 1.54 4.07
C 0.46 -0.01 1.25
H -0.38 2.00 -3.38
H 3.93 -2.15 4.13
C 0.17 0.56 3.58
C -1.35 0.55 -0.44
C 2.28 -0.60 2.81
C -1.06 -0.02 -2.97
C 3.92 -1.10 4.38
O -2.45 1.03 -0.63
H -0.27 -1.07 -1.26
C -1.30 1.42 -3.45
H -2.06 1.91 -2.85
O 2.97 -1.09 1.95
H 4.69 -0.59 3.82
H 1.09 -0.45 0.49
H 0.55 0.56 4.59
C 0.94 -0.00 2.56
H -1.62 1.41 -4.49
O 2.63 -0.53 4.10
H -2.18 -1.85 -2.72
H -2.68 -0.87 -4.10
H -0.35 -0.68 -4.91
C -0.50 -0.04 -1.55
C -2.35 -0.83 -3.06
H -2.51 1.51 1.73
C -1.55 1.09 1.98
C -0.78 0.53 0.95
H -3.14 -0.38 -2.47
H 0.94 -0.11 -3.83
H 4.06 -0.96 5.45
H 0.19 -1.69 -3.57
H 0.46 0.49 -1.53
C -1.08 1.10 3.28
C -0.00 -0.66 -3.87

Structure: COC(=O)c1cccc(C(=O)CC(C)(C)C)c1